Heats of reaction, computed (isolated molecules, 298.15 K, ±0.6 to 1.2 kcal/mol)

reaction: type, ΔH (kcal/mol)
CC(N)CN(C)C + CN (methylamine) → CN(C)CC(N)CN + C (methane): reverse of the exchange of groups with methane, -4.8
CC(C)(C)c1cc(S)c(NS(=O)(=O)c2cc(O)ncn2)cc1Cl + Cl (hydrogen chloride) → CC(C)(C)c1ccc(NS(=O)(=O)c2cc(O)ncn2)c(S)c1 + ClCl (chlorine): reverse of the chlorination of the aromatic ring, 25.4
C#CCC(O)Cc1ccc([N+](=O)[O-])c(Cl)c1 + Cl (hydrogen chloride) → C#CCC(O)Cc1ccc([N+](=O)[O-])cc1 + ClCl (chlorine): reverse of the chlorination of the aromatic ring, 22.2
CC(CCl)c1c(CN)cccc1[N+](=O)[O-] + Cl (hydrogen chloride) → CC(C)c1c(CN)cccc1[N+](=O)[O-] + ClCl (chlorine): reverse of the chlorination of a saturated carbon, 29.0
FC(F)C=CC1CC1CCCCl → C=CCC1CC1C=CC(F)F + Cl (hydrogen chloride): reverse of the addition of hydrogen chloride to the C=C bond, 13.7
Nc1ccc(C2CCC2[SiH3])cc1 + 2 O (water) → O=[N+]([O-])c1ccc(C2CCC2[SiH3])cc1 + 3 [H][H] (hydrogen): reverse of the reduction of the nitro group with hydrogen, 108.7